Bonds broken and formed (calculated, gas phase, 298.15 K, bond dissociation enthalpies in kJ/mol, machine-learned potential, ±2 kJ/mol)

C=C(C)CC(N)=S + CCl (chloromethane) -> C=C(C)C (isobutene) + NC(=S)CCl
Broken: C-C in C=C(C)CC(N)=S 377, C-Cl in CCl (chloromethane) 350
Formed: C-C in C=C(C)C (isobutene) 415, C-Cl in NC(=S)CCl 312
ΔH = 727 - 727 = 0 kJ/mol

CCc1cccnc1S + F (hydrogen fluoride) -> Fc1cccnc1S + CC (ethane)
Broken: C-C in CCc1cccnc1S 435, F-H in F (hydrogen fluoride) 570
Formed: C-F in Fc1cccnc1S 524, C-H in CC (ethane) 423
ΔH = 1005 - 947 = 58 kJ/mol